# Computed proton affinities of COc1nc(F)sc1O (gas phase, 298.15 K, ±2 kJ/mol)

ion formed,atom,proton affinity (kJ/mol)
COc1[nH+]c(F)sc1O,N,862
C[OH+]c1nc(F)sc1O,O,758
COc1nc(F)sc1[OH2+],O,715